## Bond dissociation enthalpy by substituent (computed, gas phase, 298.15 K, ±0.6 kcal/mol)

substituent: molecule, product, bond dissociation enthalpy (kcal/mol)
4-aminophenyl: Cc1ccc(C(N)(O)Cc2ccc(N)cc2)cc1, Cc1ccc(C(N)(O)[CH]c2ccc(N)cc2)cc1 + [H], 90.7
carbamoyl: Cc1ccc(C(N)(O)CC(N)=O)cc1, Cc1ccc(C(N)(O)[CH]C(N)=O)cc1 + [H], 97.4
isopropyl: Cc1ccc(C(N)(O)CC(C)C)cc1, Cc1ccc(C(N)(O)[CH]C(C)C)cc1 + [H], 98.7
cyclobutyl: Cc1ccc(C(N)(O)CC2CCC2)cc1, Cc1ccc(C(N)(O)[CH]C2CCC2)cc1 + [H], 99.1
ethyl: CCCC(N)(O)c1ccc(C)cc1, CC[CH]C(N)(O)c1ccc(C)cc1 + [H], 99.8

H: CC(C(=O)O)c1ccc([N+](=O)[O-])cc1, C[CH]c1ccc([N+](=O)[O-])cc1 + O=[C]O, 77.6
carboxymethyl: O=C(O)CCC(C(=O)O)c1ccc([N+](=O)[O-])cc1, O=C(O)CC[CH]c1ccc([N+](=O)[O-])cc1 + O=[C]O, 78.1
difluoromethyl: O=C(O)C(CC(F)F)c1ccc([N+](=O)[O-])cc1, O=[C]O + O=[N+]([O-])c1ccc([CH]CC(F)F)cc1, 78.7
allyl: C=CCCC(C(=O)O)c1ccc([N+](=O)[O-])cc1, C=CCC[CH]c1ccc([N+](=O)[O-])cc1 + O=[C]O, 79.1
ethynyl: C#CCC(C(=O)O)c1ccc([N+](=O)[O-])cc1, C#CC[CH]c1ccc([N+](=O)[O-])cc1 + O=[C]O, 79.3